**Isomers, computed (gas phase, 298.15 K)**

C12H12O3 (±0.2 kcal/mol)

isomer	relative enthalpy (kcal/mol)
O=C(O)C/C=C/C(=O)Cc1ccccc1	0.0
O=C(O)C/C=C\C(=O)Cc1ccccc1	0.3

C13H11ClN4O3S (±0.9 kcal/mol)

isomer	relative enthalpy (kcal/mol)
O=C(Oc1ncccn1)[C@@H]1CCC[C@]1(Cl)C(=O)c1ncsn1	0.0
C#C[C@@](Nc1ccccc1)(Oc1nnccc1Cl)S(N)(=O)=O	80.4

C11H21BO2 (±0.6 kcal/mol)

isomer	relative enthalpy (kcal/mol)
C=C[C@H](C[C@H](C=C)B(O)O)C(C)(C)C	0.0
C=C[C@@H]1CCCCC[C@@H](B(O)OC)C1	7.3